Electron affinities of radicals, calculated (gas phase, 298.15 K, ±0.018 eV)

radical: anion; electron affinity (eV)
- [O]C([SiH3])CCl: [O-]C([SiH3])CCl; 2.330
- [O]C([SiH3])CBr: [O-]C([SiH3])CBr; 2.399
- [O]C(O)CCF: [O-]C(O)CCF; 2.662
- [O]C(O)CC(F)(F)F: [O-]C(O)CC(F)(F)F; 2.899
- [O]C(F)Cc1ccco1: [O-]C(F)Cc1ccco1; 2.918